Computed geometry and vibrations (gas phase, Å, at the energy minimum)

CC(C)[C@@H]1C=CCOO1, C7H12O2

21
CC(C)[C@@H]1C=CCOO1
H -0.461 1.665 2.010
H -1.426 0.337 0.143
C 0.681 0.087 0.068
C -0.666 1.566 -1.444
H 1.159 -3.001 1.466
C -0.517 2.078 1.006
C 0.726 -1.051 -0.912
H -0.543 -3.280 1.050
H 1.572 0.712 -0.066
C 0.290 -2.584 0.948
C -0.559 0.975 -0.042
O -0.163 -1.416 1.606
O 0.873 -0.417 1.389
C 0.587 -2.306 -0.491
H -1.520 2.240 -1.505
H 0.908 -0.826 -1.953
H 0.676 -3.144 -1.168
H -1.407 2.704 0.935
H 0.355 2.718 0.852
H -0.793 0.799 -2.206
H 0.228 2.145 -1.687

Vibrational wavenumbers, cm⁻¹: 54, 112, 178, 224, 238, 290, 330, 347, 410, 474, 488, 522, 614, 693, 803, 843, 892, 911, 933, 937, 972, 980, 1008, 1034, 1070, 1085, 1152, 1173, 1186, 1204, 1268, 1285, 1334, 1358, 1380, 1382, 1406, 1421, 1424, 1476, 1495, 1500, 1511, 1521, 1703, 3016, 3022, 3027, 3030, 3058, 3086, 3099, 3105, 3120, 3136, 3178, 3200
Zero-point energy: 113.9 kcal/mol
Entropy at 298.15 K (vibrations below 60 cm^-1 counted as 60): 387.1 J/(mol K)
Rotational constants (GHz): 2.935, 1.286, 1.018

C[Si](C)(C)[C@@H]1C=CCOO1, C7H14O2Si

24
C[Si](C)(C)[C@@H]1C=CCOO1
H -0.060 -1.806 -0.697
O 0.854 -2.185 1.774
H 2.143 1.323 -2.485
H -2.210 -0.593 0.290
Si 0.291 0.638 -0.998
H -0.630 2.175 0.708
H -2.176 -1.048 2.710
C -1.106 0.801 -2.226
C -0.045 -1.686 2.744
H 1.110 1.968 0.911
C 1.922 0.446 -1.873
H 0.488 3.018 -0.367
H -2.065 0.957 -1.731
H 0.447 -0.937 3.372
C -1.289 -1.157 2.101
H 1.918 -0.427 -2.527
H -1.190 -0.085 -2.857
H 2.730 0.321 -1.153
H -0.932 1.657 -2.880
C -1.299 -0.889 0.795
C 0.316 2.085 0.173
C -0.034 -0.957 0.001
H -0.272 -2.559 3.359
O 1.090 -1.061 0.857

Vibrational wavenumbers, cm⁻¹: 39, 71, 108, 133, 150, 154, 171, 189, 196, 216, 270, 309, 344, 391, 491, 585, 609, 654, 681, 701, 706, 728, 764, 780, 794, 858, 868, 869, 892, 926, 962, 981, 1018, 1067, 1095, 1186, 1197, 1265, 1289, 1290, 1297, 1315, 1373, 1417, 1456, 1460, 1461, 1467, 1471, 1474, 1478, 1690, 2973, 3020, 3030, 3031, 3032, 3082, 3111, 3113, 3115, 3116, 3122, 3123, 3166, 3190
Zero-point energy: 123.8 kcal/mol
Entropy at 298.15 K (vibrations below 60 cm^-1 counted as 60): 463.1 J/(mol K)
Rotational constants (GHz): 1.969, 0.762, 0.685